## Reaction enthalpies from bond strengths, computed (gas phase, 298.15 K, bond dissociation enthalpies in kJ/mol, machine-learned potential, ±3 kJ/mol)

C=CC(SC=CC1CC1)c1ccc(F)cc1 + Br → BrC1CC1 + C=CSC(C=C)c1ccc(F)cc1; broken C-C in C=CC(SC=CC1CC1)c1ccc(F)cc1 466.2, Br-H in Br 364.7; formed C-Br in BrC1CC1 324.3, C-H in C=CSC(C=C)c1ccc(F)cc1 463.9; ΔH 830.9 - 788.2 = 42.7 kJ/mol

C=CC(SC=CC1CCC1)C(C)C + BrBr → C=CC(Br)SC=CC1CCC1 + CC(C)Br; broken C-C in C=CC(SC=CC1CCC1)C(C)C 293.8, Br-Br in BrBr 192.5; formed C-Br in C=CC(Br)SC=CC1CCC1 215.1, C-Br in CC(C)Br 297.8; ΔH 486.3 - 512.9 = -26.6 kJ/mol